**Calculated bond dissociation enthalpies (gas phase, 298.15 K, ±0.5 kcal/mol)**

**C=CC([SiH3])CC(C=C)S(C)(=O)=O**

bond	radicals formed	bond dissociation enthalpy (kcal/mol)
C-H	[CH]=CC([SiH3])CC(C=C)S(C)(=O)=O + hydrogen atom ([H])	111.6
C-H	[CH]=CC(CC([SiH3])C=C)S(C)(=O)=O + hydrogen atom ([H])	111.4
C-H	C=[C]C(CC([SiH3])C=C)S(C)(=O)=O + hydrogen atom ([H])	108.2
C-H	C=[C]C([SiH3])CC(C=C)S(C)(=O)=O + hydrogen atom ([H])	107.2
C-H	[CH2]S(=O)(=O)C(C=C)CC([SiH3])C=C + hydrogen atom ([H])	103.7
C-C	C=CC([SiH3])C[CH]S(C)(=O)=O + vinyl radical ([CH]=C)	101.2
C-H	C=CC([SiH3])[CH]C(C=C)S(C)(=O)=O + hydrogen atom ([H])	98.2
C-C	vinyl radical ([CH]=C) + C=CC(C[CH][SiH3])S(C)(=O)=O	97.2
Si-H	C=CC([SiH2])CC(C=C)S(C)(=O)=O + hydrogen atom ([H])	92.0
C-H	C=C[C](CC([SiH3])C=C)S(C)(=O)=O + hydrogen atom ([H])	85.4
C-H	C=C[C]([SiH3])CC(C=C)S(C)(=O)=O + hydrogen atom ([H])	83.4
C-C	[CH2]C([SiH3])C=C + C=C[CH]S(C)(=O)=O	75.6
C-C	C=C[CH][SiH3] + [CH2]C(C=C)S(C)(=O)=O	72.8
C-S	C=CC([SiH3])CC(C=C)[S](=O)=O + methyl radical ([CH3])	71.3
C-Si	C=C[CH]CC(C=C)S(C)(=O)=O + [SiH3]	70.2
C-S	C=C[CH]CC([SiH3])C=C + C[S](=O)=O	58.5

**CC(C)(C)C1CCC(=O)C(S)C1**

bond	radicals formed	bond dissociation enthalpy (kcal/mol)
C-H	[CH2]C(C)(C)C1CCC(=O)C(S)C1 + hydrogen atom ([H])	101.7
C-H	CC(C)(C)C1[CH]CC(=O)C(S)C1 + hydrogen atom ([H])	98.3
C-H	CC(C)(C)[C]1CCC(=O)C(S)C1 + hydrogen atom ([H])	97.4
C-H	CC(C)(C)C1[CH]C(S)C(=O)CC1 + hydrogen atom ([H])	97.2
C-H	CC(C)(C)C1C[CH]C(=O)C(S)C1 + hydrogen atom ([H])	91.0
S-H	CC(C)(C)C1CCC(=O)C([S])C1 + hydrogen atom ([H])	87.6
C-C	methyl radical ([CH3]) + C[C](C)C1CCC(=O)C(S)C1	85.6
C-C	tert-butyl radical (C[C](C)C) + O=C1CC[CH]CC1S	83.7
C-H	CC(C)(C)C1CCC(=O)[C](S)C1 + hydrogen atom ([H])	79.2
C-S	CC(C)(C)C1C[CH]C(=O)CC1 + sulfanyl radical ([SH])	65.6

**CC(C)(C)C(N)C(=O)NCS(C)(=O)=O**

bond	radicals formed	bond dissociation enthalpy (kcal/mol)
N-H	CC(C)(C)C(N)C(=O)[N]CS(C)(=O)=O + hydrogen atom ([H])	111.7
C-H	[CH2]S(=O)(=O)CNC(=O)C(N)C(C)(C)C + hydrogen atom ([H])	103.9
C-H	[CH2]C(C)(C)C(N)C(=O)NCS(C)(=O)=O + hydrogen atom ([H])	101.8
C-N	CC(C)(C)C(N)C([NH])=O + [CH2]S(C)(=O)=O	101.1
N-H	CC(C)(C)C([NH])C(=O)NCS(C)(=O)=O + hydrogen atom ([H])	100.4
C-N	CC(C)(C)C(N)[C]=O + CS(=O)(=O)C[NH]	99.0
C-H	CC(C)(C)C(N)C(=O)N[CH]S(C)(=O)=O + hydrogen atom ([H])	94.0
C-C	methyl radical ([CH3]) + C[C](C)C(N)C(=O)NCS(C)(=O)=O	87.3
C-C	CC(C)(C)[CH]N + CS(=O)(=O)CN[C]=O	84.4
C-H	CC(C)(C)[C](N)C(=O)NCS(C)(=O)=O + hydrogen atom ([H])	83.8
C-N	CC(C)(C)[CH]C(=O)NCS(C)(=O)=O + amino radical ([NH2])	82.2
C-C	tert-butyl radical (C[C](C)C) + CS(=O)(=O)CNC(=O)[CH]N	72.7
C-S	CC(C)(C)C(N)C(=O)NC[S](=O)=O + methyl radical ([CH3])	71.5
C-S	[CH2]NC(=O)C(N)C(C)(C)C + C[S](=O)=O	66.0